## Geometry of NS(=O)(=O)[C@]1(CSc2cnccn2)CCNC[C@H]1C(F)F, C11H16F2N4O2S2 (computed, gas phase, Å, at the energy minimum)

Rotational constants (GHz): 0.401, 0.179, 0.161

37
NS(=O)(=O)[C@]1(CSc2cnccn2)CCNC[C@H]1C(F)F
N -1.674 -2.664 -0.149
S -0.917 -2.156 -1.525
O -1.855 -1.473 -2.360
O -0.193 -3.290 -2.011
C 0.268 -0.910 -0.931
C -0.361 -0.070 0.186
S -1.882 0.783 -0.321
C -2.007 1.937 1.002
C -3.130 2.785 1.011
N -3.310 3.697 1.951
C -2.365 3.768 2.901
C -1.264 2.931 2.893
N -1.075 2.006 1.942
C 0.618 -0.069 -2.175
C 1.759 0.895 -1.892
N 2.930 0.142 -1.471
C 2.682 -0.575 -0.230
C 1.573 -1.604 -0.464
C 1.449 -2.531 0.728
F 1.286 -1.834 1.890
F 2.611 -3.227 0.860
H -2.540 -2.163 0.002
H -1.816 -3.664 -0.200
H -0.581 -0.678 1.056
H 0.339 0.699 0.499
H -3.881 2.710 0.235
H -2.501 4.507 3.677
H -0.509 2.993 3.665
H 0.925 -0.742 -2.978
H -0.263 0.473 -2.509
H 1.442 1.639 -1.146
H 1.999 1.435 -2.807
H 3.721 0.760 -1.354
H 3.587 -1.106 0.058
H 2.407 0.088 0.600
H 1.891 -2.241 -1.290
H 0.638 -3.249 0.655